**Geometry and vibrations (computed, isolated molecules, Å, at the energy minimum)**

O=S(=O)(N[C@H]1COCN[C@@]1(O)/C=N/O)[C@@H]1CCSC1, C9H17N3O5S2:

Harmonic vibrations (cm^-1): 19, 39, 60, 73, 81, 105, 112, 135, 154, 160, 187, 219, 232, 262, 264, 311, 318, 326, 351, 361, 411, 419, 434, 450, 485, 493, 496, 522, 529, 553, 568, 610, 622, 686, 700, 747, 806, 815, 872, 888, 908, 920, 942, 954, 972, 977, 1000, 1028, 1041, 1045, 1077, 1081, 1104, 1120, 1131, 1153, 1168, 1182, 1187, 1190, 1238, 1240, 1242, 1264, 1278, 1291, 1304, 1306, 1335, 1341, 1350, 1362, 1378, 1392, 1410, 1415, 1444, 1476, 1490, 1496, 1498, 1506, 1510, 1516, 1704, 3020, 3022, 3062, 3069, 3072, 3084, 3091, 3115, 3122, 3134, 3137, 3139, 3146, 3497, 3594, 3786, 3832
Zero-point energy: 758.2 kJ/mol
Entropy at 298.15 K (vibrations below 60 cm^-1 counted as 60): 589.8 J/(mol K)
Rotational constants (GHz): 0.492, 0.215, 0.190

36
C9H17N3O5S2
C -0.002 4.268 -1.510
C -0.346 -0.912 1.133
H 2.627 -0.006 0.349
C 1.333 -2.061 -0.456
H 1.169 -3.663 1.626
C -0.927 -2.167 1.792
O -0.109 -2.617 2.856
H 1.916 -1.008 2.569
N -1.220 -0.477 0.065
O 0.839 -3.257 -2.231
N 0.373 -2.467 -1.183
H 1.761 -3.246 3.253
H -2.016 3.492 -1.447
H 0.212 2.044 0.060
N 1.856 -1.722 1.849
S -1.867 1.006 -0.018
H -1.383 3.951 0.143
S 0.718 3.114 -2.730
H -1.224 -1.016 -0.788
O 1.675 0.113 0.433
H -0.325 -0.119 1.881
H -1.899 -1.922 2.210
H -1.050 -2.957 1.044
H 0.035 -3.499 -2.697
H -0.953 1.364 -2.668
O -2.908 0.926 -0.993
C -0.114 1.647 -2.035
H 0.598 0.828 -1.970
H 2.363 -2.338 -0.677
O -2.123 1.430 1.322
C -1.125 3.508 -0.817
C 1.198 -2.887 2.397
C -0.604 2.083 -0.662
H 0.769 4.562 -0.801
H -0.363 5.153 -2.028
C 1.115 -1.149 0.729

O=S(=O)(N[C@H]1COCS[C@H]2CSCC[C@H]12)[C@@H]1CCCCCCN1, C15H28N2O3S3:

Harmonic vibrations (cm^-1): 22, 28, 39, 54, 70, 92, 116, 127, 149, 174, 194, 199, 215, 222, 237, 248, 253, 273, 275, 288, 297, 308, 329, 341, 358, 365, 389, 407, 416, 441, 476, 479, 498, 508, 534, 587, 592, 625, 680, 697, 725, 743, 748, 762, 788, 792, 820, 831, 847, 868, 881, 882, 895, 918, 936, 943, 964, 976, 997, 1018, 1028, 1037, 1040, 1060, 1069, 1085, 1093, 1117, 1123, 1132, 1144, 1146, 1147, 1158, 1166, 1178, 1191, 1199, 1227, 1236, 1248, 1251, 1280, 1292, 1292, 1294, 1302, 1311, 1316, 1320, 1333, 1338, 1342, 1350, 1353, 1362, 1369, 1377, 1387, 1391, 1398, 1402, 1405, 1410, 1415, 1419, 1455, 1468, 1471, 1473, 1480, 1482, 1487, 1493, 1494, 1498, 1502, 1523, 1531, 2953, 2966, 3007, 3012, 3013, 3016, 3025, 3026, 3033, 3036, 3043, 3045, 3053, 3053, 3057, 3059, 3066, 3071, 3074, 3086, 3097, 3106, 3111, 3115, 3124, 3132, 3498, 3591
Zero-point energy: 1156.1 kJ/mol
Entropy at 298.15 K (vibrations below 60 cm^-1 counted as 60): 650.8 J/(mol K)
Rotational constants (GHz): 0.249, 0.198, 0.151

51
C15H28N2O3S3
H -0.407 0.033 3.194
C -2.578 2.042 -0.463
S 1.271 2.508 0.390
C 0.921 -0.848 -1.088
C 0.539 -0.873 -2.573
H 1.362 -1.273 -3.172
H -0.252 -0.115 1.470
O 1.908 3.175 1.480
C 3.609 -2.020 0.758
C -0.753 1.871 2.161
H -0.815 -2.730 -0.081
S 1.862 -2.311 1.113
H -2.199 -1.300 2.439
H 0.051 2.231 2.803
H 2.338 0.715 1.189
H -3.454 1.973 1.513
C -3.066 -0.067 0.920
H -4.476 1.421 0.222
C 3.477 -0.271 -0.847
C 1.233 -2.263 -0.596
S -0.543 -3.415 -2.372
H 2.012 -2.716 -1.217
H 0.366 0.156 -2.902
H -2.861 1.641 -1.438
H -1.562 -1.250 -2.282
C -0.492 2.458 0.770
H -2.852 0.208 3.032
H -3.975 -0.663 1.015
C -2.272 -0.233 2.215
N -1.146 1.771 -0.327
H 0.045 -0.489 -0.544
C 2.021 0.211 -0.844
H -0.723 3.534 0.793
H 3.617 -1.059 -1.595
C -0.858 0.343 2.249
H -2.501 -0.489 0.085
H -0.979 -1.680 -3.892
H 1.951 0.925 -1.667
H 3.915 -2.709 -0.034
H 4.146 -2.253 1.674
C -3.452 1.381 0.597
C -0.723 -1.680 -2.833
O 3.946 -0.702 0.421
H -1.663 2.326 2.554
H -0.700 2.091 -1.180
H 0.224 -4.146 -0.274
O 1.350 3.018 -0.950
H -2.785 3.121 -0.483
N 1.810 0.986 0.373
H 4.113 0.572 -1.107
C 0.000 -3.158 -0.670

O=S(=O)(N[C@H]1COc2ccccc2C1)c1cccc2cnnnc12, C16H14N4O3S:

Harmonic vibrations (cm^-1): 28, 54, 63, 70, 103, 116, 144, 173, 178, 190, 213, 254, 285, 294, 307, 330, 355, 386, 406, 426, 448, 451, 470, 491, 525, 533, 542, 546, 554, 582, 590, 603, 654, 680, 714, 721, 735, 769, 778, 792, 828, 838, 846, 849, 867, 896, 925, 928, 945, 947, 959, 967, 992, 1008, 1017, 1031, 1043, 1052, 1073, 1108, 1133, 1144, 1162, 1169, 1197, 1204, 1208, 1235, 1250, 1257, 1258, 1281, 1290, 1307, 1316, 1340, 1357, 1376, 1392, 1402, 1411, 1417, 1450, 1468, 1485, 1493, 1497, 1511, 1530, 1582, 1626, 1630, 1653, 1660, 3034, 3044, 3094, 3104, 3134, 3165, 3166, 3186, 3187, 3199, 3200, 3210, 3211, 3487
Zero-point energy: 758.3 kJ/mol
Entropy at 298.15 K (vibrations below 60 cm^-1 counted as 60): 573.5 J/(mol K)
Rotational constants (GHz): 0.323, 0.287, 0.222

38
C16H14N4O3S
H 1.918 2.690 2.590
C -0.002 2.233 1.691
N 1.798 -3.132 -0.266
C 1.462 2.625 1.607
H -3.644 -1.672 -1.500
N -0.035 0.938 2.377
H 0.348 -0.180 -3.626
C 0.354 1.469 -0.649
C 0.697 -3.172 -0.973
C -0.342 -1.671 0.521
H -1.565 1.834 0.243
C 2.505 0.430 -1.082
N 0.837 -1.633 1.216
C -2.716 -1.683 -0.947
S -1.369 0.035 2.474
C -1.663 -2.445 -1.381
H 3.509 0.221 -0.741
C -2.607 -0.906 0.231
O 2.209 1.635 0.907
C 2.029 -0.068 -2.284
C 1.673 1.206 -0.277
H 1.551 3.587 1.097
H 0.717 -3.812 -1.848
H -1.736 -3.046 -2.277
N 1.851 -2.327 0.835
H -0.539 2.956 2.303
C 0.721 0.203 -2.687
H -3.440 -0.307 0.571
H -1.127 1.153 -2.157
O -1.184 -0.918 3.511
C -0.102 0.960 -1.867
C -0.460 -2.440 -0.641
O -2.485 0.927 2.464
C -1.447 -0.899 0.963
C -0.555 2.240 0.270
H 0.793 0.356 2.285
H -0.629 3.283 -0.050
H 2.677 -0.671 -2.904

O=S(=O)(N[C@H]1CS[C@@H]2NCOC[C@H]2C1)[C@@H]1CCCS1, C11H20N2O3S3:

Harmonic vibrations (cm^-1): 13, 30, 34, 67, 87, 111, 134, 147, 184, 203, 211, 224, 249, 281, 295, 328, 334, 342, 351, 368, 397, 411, 452, 483, 496, 500, 518, 548, 594, 635, 652, 699, 721, 778, 784, 795, 806, 846, 870, 888, 906, 913, 936, 945, 967, 994, 996, 1036, 1045, 1066, 1072, 1087, 1096, 1113, 1136, 1143, 1154, 1161, 1161, 1164, 1182, 1207, 1214, 1245, 1253, 1264, 1269, 1281, 1282, 1297, 1307, 1321, 1337, 1343, 1345, 1368, 1374, 1376, 1385, 1395, 1412, 1428, 1455, 1465, 1473, 1488, 1492, 1492, 1502, 1508, 1522, 2902, 2906, 2967, 2999, 3029, 3055, 3058, 3067, 3072, 3072, 3086, 3095, 3106, 3110, 3125, 3127, 3128, 3140, 3518, 3592
Zero-point energy: 851.7 kJ/mol
Entropy at 298.15 K (vibrations below 60 cm^-1 counted as 60): 579.2 J/(mol K)
Rotational constants (GHz): 0.723, 0.130, 0.116

39
C11H20N2O3S3
S -2.682 -1.872 -1.787
H 1.083 -0.142 -1.371
H -0.223 1.265 0.174
O -2.426 0.712 1.480
N -0.681 -0.735 0.462
H -4.874 0.055 0.392
H -6.131 -2.014 -0.609
H 3.426 0.387 1.447
C -3.084 -0.471 -0.718
C 0.277 0.370 0.546
H 5.609 0.819 0.402
C -5.049 -1.929 -0.520
C 2.543 1.094 -0.376
H -4.260 -3.670 -1.579
C 1.456 0.027 -0.359
S -2.246 -0.569 0.866
C -4.602 -0.472 -0.522
H 1.183 -0.271 2.399
C 0.707 0.624 1.989
O 4.741 1.633 -1.256
H -4.871 -2.386 -2.638
H 2.140 2.041 -0.742
H 1.890 -0.921 -0.018
H 6.039 2.511 0.007
S 1.830 2.029 2.115
C 3.097 1.351 1.020
H -0.334 -1.664 0.649
H -4.735 -2.405 0.406
H 4.562 2.509 1.836
O -2.647 -1.769 1.529
C 5.226 1.793 0.049
C -4.355 -2.594 -1.702
H -2.723 0.457 -1.159
C 3.695 0.679 -1.282
N 4.182 2.307 0.919
H 3.370 0.599 -2.317
H -5.050 0.058 -1.364
H -0.163 0.864 2.596
H 4.082 -0.300 -0.962

O=S(=O)(N[C@H]1CSC[C@H]2CCO[C@H]21)c1cnc2ccncc2c1, C15H17N3O3S2:

Harmonic vibrations (cm^-1): 12, 18, 28, 63, 74, 84, 117, 138, 158, 174, 183, 209, 248, 255, 269, 291, 316, 330, 358, 390, 406, 426, 453, 480, 493, 520, 536, 566, 573, 588, 644, 656, 664, 685, 690, 705, 772, 792, 794, 807, 820, 846, 853, 881, 891, 923, 928, 933, 952, 960, 970, 979, 990, 1001, 1018, 1033, 1048, 1057, 1087, 1103, 1110, 1132, 1156, 1173, 1185, 1202, 1213, 1224, 1232, 1244, 1255, 1255, 1264, 1298, 1302, 1309, 1327, 1339, 1357, 1376, 1384, 1387, 1395, 1403, 1408, 1416, 1441, 1458, 1461, 1466, 1471, 1501, 1524, 1537, 1608, 1626, 1657, 2976, 3042, 3052, 3059, 3068, 3080, 3084, 3098, 3111, 3123, 3131, 3153, 3171, 3191, 3192, 3217, 3554
Zero-point energy: 829.2 kJ/mol
Entropy at 298.15 K (vibrations below 60 cm^-1 counted as 60): 599.7 J/(mol K)
Rotational constants (GHz): 0.316, 0.169, 0.140

40
C15H17N3O3S2
C 1.665 -2.124 -1.635
C 2.534 -1.712 -0.435
C -1.360 1.495 -1.706
C -1.468 2.060 0.636
O 0.302 -2.067 -1.192
C -1.893 1.284 -0.406
C 0.992 4.140 -1.185
H -1.721 0.890 -2.529
N -2.146 -1.395 -0.231
H 1.797 -1.451 -2.482
H 2.896 -0.693 -0.558
H -1.180 -0.951 1.556
C 1.560 -1.786 0.747
H 1.386 -3.928 0.495
H 3.396 -2.365 -0.306
N 0.963 4.803 1.137
H -1.149 -3.782 0.441
C -0.488 3.041 0.370
S -3.032 -0.038 -0.142
C -1.186 -3.060 1.258
S 0.114 -3.428 2.450
C -1.059 -1.642 0.721
H 1.818 -1.090 1.544
H 1.857 -3.143 -1.965
N -0.444 2.391 -1.982
C 0.275 -1.358 0.043
C 1.426 4.911 -0.138
C 0.041 3.900 1.366
H -2.140 -3.164 1.771
H 2.184 5.667 -0.290
H -1.872 1.920 1.630
H 2.398 -3.434 1.852
H 0.334 -0.279 -0.157
H -1.939 -1.670 -1.183
O -3.919 -0.073 -1.255
H 1.386 4.263 -2.183
H -0.328 3.816 2.382
C 0.002 3.165 -0.948
C 1.486 -3.201 1.304
O -3.488 0.088 1.202